Molecules heated until they break, 1.5 ps at each temperature, computed

SMILES	first breaks at (K)	bonds broken	pieces
C=Cc1ccc2c(c1)C1([N+](=O)[O-])c3ccc(N=NC(F)(F)ONO)cc3C2(PC(C)(C)C)c2ccc([SiH2]C(C)(C)C(F)(F)F)cc21	2500	2 C–N and N–O	C30H30F3NO2PSi, CF2O, H2NO and N2 (nitrogen)
O=C(O)OC(=O)C12CC(C34CC(C56CC(C(=O)OC(=O)O)(C5)C6)(C3)C4)(C1)C2	2500	2 C–C, C–O and O–H	C18H19O6, CO2 (carbon dioxide) and H
ONSSOOC1C(OOSSNO)C(OOSSNO)C1OOSSNO	1000	3 C–C and 4 O–O	CH3NO3S2, 3 H2NS2O2, C2H2O2 and CHO
O=C(CNCC(=O)NC1CC1)NC1CC1	3200	2 C–C and C–N	C6H11N2O, C3H6N and CO (carbon monoxide)
O=C(O)SB1NBNB(SC(=O)O)N1	none up to 4000	none	C2H6B3N3O4S2
C1CCC(OOC2CC23CC3OOC2CCCCC2)CC1	2500	5 C–C, C–H and 2 O–O	C6H11O, C5H11, C5H6O2 and CO
BrCc1cc2cc(CBr)c(CBr)c(CBr)c2cc1CBr	4000	3 Br–C, C~C and C–H	C15H12Br2, HBr and 2 Br
O=C([SiH2]c1ccc([SiH](Cl)PBc2ccccc2)cc1)C1CC1	4000	2 C–C, 3 C–H and C–Si	C12H14BClPSi2, C3H4, CO (carbon monoxide) and H